Reaction enthalpies from bond strengths, computed (gas phase, 298.15 K, bond dissociation enthalpies in kcal/mol, ±0.5 kcal/mol)

Cc1ncccc1Cc1ccccc1 + hydrogen fluoride, F -> fluoromethane, CF + 3-benzylpyridine, c1ccc(Cc2cccnc2)cc1: ΔH 18.7 kcal/mol
  broken: C-C in Cc1ncccc1Cc1ccccc1 99.5, F-H in hydrogen fluoride, F 136.3
  formed: C-F in fluoromethane, CF 110.3, C-H in 3-benzylpyridine, c1ccc(Cc2cccnc2)cc1 106.8

Cc1ncccc1O + chloromethane, CCl -> CCc1ncccc1O + hydrogen chloride, Cl: ΔH -6.8 kcal/mol
  broken: C-H in Cc1ncccc1O 90.9, C-Cl in chloromethane, CCl 83.6
  formed: C-C in CCc1ncccc1O 78.3, H-Cl in hydrogen chloride, Cl 103.0

Clc1cccnc1Cl + water, O -> Oc1ccc(Cl)c(Cl)n1 + hydrogen, [H][H]: ΔH 7.8 kcal/mol
  broken: C-H in Clc1cccnc1Cl 109.0, O-H in water, O 118.6
  formed: C-O in Oc1ccc(Cl)c(Cl)n1 115.7, H-H in hydrogen, [H][H] 104.1